**Computed vibrations (gas phase, harmonic)**

**NN[C@H]1CCC[C@H]2CCC[C@H](Br)C[C@@H]2C1, C12H23BrN2**

Vibrational wavenumbers, cm⁻¹: 43, 58, 81, 126, 144, 150, 204, 212, 233, 250, 290, 325, 333, 344, 356, 375, 387, 414, 463, 481, 534, 560, 585, 611, 682, 757, 798, 799, 821, 836, 858, 892, 912, 918, 936, 945, 979, 1002, 1015, 1039, 1054, 1060, 1084, 1098, 1106, 1127, 1148, 1159, 1171, 1184, 1192, 1206, 1228, 1238, 1243, 1255, 1272, 1295, 1296, 1310, 1317, 1326, 1342, 1353, 1361, 1364, 1381, 1384, 1392, 1395, 1401, 1407, 1409, 1415, 1422, 1482, 1486, 1491, 1491, 1494, 1500, 1502, 1520, 1522, 1682, 2915, 2995, 3006, 3012, 3014, 3022, 3034, 3036, 3038, 3045, 3048, 3054, 3058, 3068, 3073, 3078, 3083, 3089, 3096, 3110, 3424, 3518, 3568
Zero-point energy: 218.3 kcal/mol
Entropy at 298.15 K (vibrations below 60 cm^-1 counted as 60): 509.6 J/(mol K)
Rotational constants (GHz): 0.972, 0.205, 0.180

**NN[C@H]1CCC[C@H]2CCC[C@@H](Br)C[C@H]2C1, C12H23BrN2**

Vibrational wavenumbers, cm⁻¹: 42, 76, 95, 115, 139, 157, 185, 203, 240, 251, 279, 287, 309, 329, 353, 377, 385, 440, 453, 475, 485, 522, 564, 569, 709, 744, 793, 815, 845, 850, 875, 902, 906, 920, 946, 964, 977, 996, 1015, 1034, 1068, 1083, 1091, 1103, 1107, 1113, 1135, 1152, 1156, 1167, 1177, 1211, 1221, 1238, 1248, 1258, 1270, 1290, 1308, 1309, 1313, 1334, 1334, 1346, 1362, 1369, 1376, 1384, 1388, 1389, 1398, 1400, 1404, 1409, 1413, 1483, 1488, 1490, 1492, 1496, 1497, 1507, 1510, 1515, 1681, 2990, 3004, 3008, 3011, 3016, 3017, 3020, 3023, 3027, 3038, 3039, 3053, 3060, 3065, 3068, 3075, 3078, 3085, 3087, 3100, 3431, 3506, 3560
Zero-point energy: 218.0 kcal/mol
Entropy at 298.15 K (vibrations below 60 cm^-1 counted as 60): 511.7 J/(mol K)
Rotational constants (GHz): 0.682, 0.221, 0.185

**NN[C@H]1CCC[C@H]2CCC[C@@H](Br)C[C@@H]2C1, C12H23BrN2**

Vibrational wavenumbers, cm⁻¹: 37, 57, 94, 111, 130, 161, 192, 212, 244, 263, 271, 296, 309, 339, 346, 370, 412, 433, 457, 465, 482, 510, 525, 628, 702, 770, 815, 830, 839, 856, 863, 883, 908, 924, 934, 954, 967, 996, 1022, 1042, 1047, 1073, 1089, 1100, 1120, 1128, 1137, 1156, 1163, 1172, 1199, 1203, 1223, 1250, 1251, 1264, 1274, 1284, 1300, 1303, 1324, 1326, 1334, 1346, 1358, 1366, 1382, 1389, 1396, 1397, 1398, 1401, 1407, 1412, 1427, 1482, 1487, 1488, 1492, 1494, 1498, 1503, 1510, 1518, 1681, 2909, 2984, 3006, 3013, 3014, 3016, 3018, 3023, 3034, 3039, 3040, 3056, 3061, 3068, 3071, 3072, 3077, 3080, 3095, 3104, 3427, 3526, 3570
Zero-point energy: 218.0 kcal/mol
Entropy at 298.15 K (vibrations below 60 cm^-1 counted as 60): 512.4 J/(mol K)
Rotational constants (GHz): 0.595, 0.271, 0.199

**NN[C@H]1CCC[C@H]2CS[C@@H]3CCC[C@@H]3N[C@H]2O1, C12H23N3OS**

Vibrational wavenumbers, cm⁻¹: 20, 55, 82, 94, 140, 167, 200, 213, 230, 234, 269, 286, 304, 323, 328, 350, 375, 406, 430, 478, 488, 506, 547, 557, 589, 614, 673, 681, 760, 766, 802, 812, 856, 864, 885, 894, 902, 936, 939, 956, 960, 974, 976, 1017, 1027, 1040, 1060, 1068, 1093, 1106, 1114, 1136, 1154, 1165, 1183, 1189, 1201, 1206, 1213, 1239, 1250, 1261, 1266, 1277, 1303, 1306, 1320, 1323, 1332, 1338, 1347, 1350, 1356, 1363, 1373, 1382, 1385, 1396, 1416, 1420, 1440, 1460, 1479, 1489, 1494, 1496, 1502, 1511, 1514, 1526, 1674, 2996, 3008, 3018, 3022, 3023, 3030, 3031, 3032, 3036, 3042, 3044, 3071, 3077, 3086, 3090, 3091, 3105, 3109, 3114, 3453, 3516, 3528, 3566
Zero-point energy: 225.3 kcal/mol
Entropy at 298.15 K (vibrations below 60 cm^-1 counted as 60): 522.3 J/(mol K)
Rotational constants (GHz): 0.648, 0.323, 0.235

**NN[C@H]1CCC[C@@H]2CS[C@H]3CCC[C@H]3N[C@H]2O1, C12H23N3OS**

Vibrational wavenumbers, cm⁻¹: 38, 49, 77, 98, 132, 145, 184, 200, 209, 241, 261, 279, 292, 324, 335, 345, 398, 407, 437, 469, 486, 519, 563, 581, 597, 636, 663, 725, 752, 766, 783, 808, 823, 832, 850, 881, 916, 931, 941, 946, 965, 985, 1004, 1028, 1048, 1061, 1074, 1090, 1094, 1111, 1126, 1136, 1151, 1160, 1169, 1173, 1189, 1205, 1212, 1236, 1251, 1254, 1272, 1278, 1286, 1288, 1313, 1325, 1329, 1332, 1340, 1346, 1351, 1352, 1370, 1378, 1389, 1394, 1407, 1413, 1438, 1458, 1486, 1491, 1494, 1496, 1501, 1517, 1520, 1531, 1672, 2961, 2995, 3007, 3014, 3017, 3026, 3036, 3036, 3045, 3058, 3059, 3062, 3069, 3079, 3091, 3097, 3102, 3108, 3122, 3438, 3528, 3529, 3566
Zero-point energy: 225.1 kcal/mol
Entropy at 298.15 K (vibrations below 60 cm^-1 counted as 60): 525.8 J/(mol K)
Rotational constants (GHz): 0.737, 0.279, 0.219

**NN[C@H]1CCC[C@H]2OCS[C@@H]21, C7H14N2OS**

Vibrational wavenumbers, cm⁻¹: 84, 98, 135, 182, 222, 235, 298, 314, 339, 397, 403, 450, 489, 520, 575, 638, 724, 782, 804, 847, 875, 903, 940, 962, 972, 986, 1034, 1053, 1063, 1105, 1115, 1148, 1150, 1174, 1205, 1224, 1243, 1248, 1283, 1301, 1318, 1327, 1332, 1346, 1367, 1377, 1386, 1406, 1417, 1495, 1497, 1505, 1510, 1517, 1675, 2961, 3025, 3029, 3040, 3046, 3050, 3072, 3088, 3101, 3104, 3143, 3455, 3478, 3586
Zero-point energy: 137.5 kcal/mol
Entropy at 298.15 K (vibrations below 60 cm^-1 counted as 60): 416.7 J/(mol K)
Rotational constants (GHz): 1.237, 0.958, 0.596